# Geometry, calculated (isolated molecules, Å, at the energy minimum)

33
C10H20N2O
H 1.53 -2.05 0.37
H -3.18 1.66 0.79
C -1.64 1.00 -0.58
H -1.97 2.89 0.43
H -0.08 1.21 0.89
C 0.70 -1.46 2.25
H -0.11 -2.50 -0.95
H -1.35 0.06 1.32
C -0.75 -1.71 -0.57
H 1.57 1.56 -1.27
H -1.39 -2.12 0.22
C 2.85 0.03 -0.57
H 1.50 -1.95 2.80
H -3.05 0.21 -2.03
H 3.10 2.15 -0.62
H -1.06 -0.97 -2.41
H 2.01 0.81 1.27
H 3.07 1.36 -2.22
H -1.02 1.43 -1.37
N 0.10 -0.64 -0.07
N -1.63 -1.27 -1.63
C -0.72 0.43 0.49
O 3.40 -0.89 -1.13
H -0.17 -2.12 2.26
H 0.43 -0.55 2.80
H -3.15 -0.52 -0.44
C 2.32 -0.15 0.84
C 2.64 1.36 -1.22
C -2.55 2.08 -0.00
H 3.12 -0.55 1.46
C -2.45 -0.14 -1.19
H -3.20 2.49 -0.77
C 1.15 -1.13 0.83
SMILES: CC(=O)C[C@@H](C)N1CNC[C@@H](C)C1

33
C10H20N2O
H -2.43 -1.89 -0.67
C -1.23 0.05 0.72
H -1.31 0.93 1.35
H -1.31 -2.48 -3.43
H 1.88 -0.75 3.09
H -2.82 -0.88 -2.05
C -0.62 -2.51 -2.58
O 2.72 2.18 -0.22
C 0.67 3.38 -0.08
H 0.08 -2.16 -0.00
H -1.49 -0.83 1.32
N 0.14 -0.04 0.20
H -0.28 2.88 -0.26
C 1.35 1.55 1.61
H 0.45 1.93 2.10
H -0.89 -3.38 -1.97
C -0.70 -1.23 -1.77
H 2.18 1.64 2.31
H 0.38 -2.68 -2.97
H -2.03 0.99 -0.87
H 2.11 -0.21 0.72
C 1.18 0.08 1.22
C 0.27 -1.25 -0.60
H 1.01 3.88 -0.98
H 0.14 -0.48 3.05
C -2.11 -1.00 -1.23
H 0.50 4.11 0.71
H -0.44 -0.38 -2.40
H 0.84 -1.84 2.18
C 1.68 2.36 0.37
H 1.30 -1.31 -0.97
C 0.99 -0.80 2.46
N -2.21 0.15 -0.34
SMILES: CC(=O)C[C@@H](C)N1CNC[C@H](C)C1

41
C14H22N2O3
H -3.12 0.73 0.96
H 2.43 3.17 -0.92
C -1.86 -0.21 -1.67
C 0.03 -1.66 -2.12
H -0.63 -2.20 -2.80
H -0.37 -0.60 3.10
C 0.41 0.57 -1.25
N -0.47 -0.31 -1.94
C 1.80 2.30 -0.88
H 3.37 -2.29 3.72
H 1.02 -1.62 -2.56
H 1.37 -2.24 2.12
C -2.42 1.20 -1.81
N 1.70 1.55 0.26
H 4.17 -2.47 2.17
H -1.76 1.89 -1.28
H 0.55 0.88 2.83
H 0.09 -2.23 -1.19
H -4.46 0.59 -1.77
C 3.85 -1.74 2.91
O -2.22 -0.59 -0.33
C -3.38 0.15 0.08
O 2.99 0.43 2.49
H -1.02 0.66 2.05
C 0.55 -0.50 1.14
H -0.20 -1.16 0.71
O -2.59 1.59 -3.16
H -4.18 -0.53 0.34
C 2.86 -0.77 2.33
H -1.73 1.50 -3.58
H -2.38 -0.86 -2.38
H -4.16 2.02 -0.77
C -0.11 0.16 2.35
C -3.75 1.07 -1.09
H 2.23 1.66 1.10
H 4.71 -1.20 3.31
H 2.19 -1.83 0.64
H 0.87 2.06 -2.85
C 1.01 1.72 -1.84
C 0.86 0.49 0.06
C 1.73 -1.39 1.53
SMILES: CC(=O)C[C@@H](C)c1[nH]ccc1N(C)[C@H]1OCC[C@@H]1O

41
C14H22N2O3
H 2.41 -1.90 -1.19
C -1.15 0.91 0.65
O 2.19 1.27 -0.16
C -0.58 1.72 1.82
H -1.71 -1.16 2.38
H 1.35 1.13 -0.62
H -0.67 -3.45 2.09
H 0.83 -3.34 -0.16
H 4.83 -0.67 -0.73
C 3.87 0.43 -2.33
H 2.86 -0.48 0.71
H 0.56 -0.64 -3.44
H -0.73 1.31 -0.27
H -4.86 2.46 1.79
C -2.66 1.09 0.50
O 2.74 -0.43 -2.57
H -3.04 0.45 -0.31
H 3.58 1.46 -2.52
N -1.06 -1.41 1.65
H -0.90 2.76 1.74
C 0.13 -1.20 -0.19
C -4.93 1.38 1.65
H -5.38 1.21 0.67
H 0.50 1.70 1.79
C -3.54 0.80 1.70
C 4.22 0.23 -0.87
C 2.85 0.02 -0.26
H 4.73 1.08 -0.43
C 0.12 -1.14 -2.58
C -0.49 -2.63 1.43
C -0.70 -0.52 0.68
H -0.93 1.33 2.77
H -2.87 2.11 0.19
O -3.18 0.15 2.66
H -0.95 -0.92 -2.54
H 0.25 -2.22 -2.69
C 0.26 -2.54 0.28
C 2.18 -0.84 -1.34
H -5.54 0.95 2.43
H 4.66 0.14 -3.02
N 0.74 -0.62 -1.36
SMILES: CC(=O)C[C@@H](C)c1[nH]ccc1N(C)[C@H]1OCC[C@H]1O

34
C12H16BNO4
C 1.37 -0.08 -1.04
C -0.08 -2.10 -1.69
C -0.86 -2.80 -2.77
H 1.67 -1.46 -2.67
H -2.74 2.27 1.55
C 2.33 0.96 -1.63
H -1.62 -2.11 -3.15
H -2.47 2.57 -0.87
O 2.33 0.25 2.45
C 0.12 0.44 1.11
H 3.15 0.47 -2.15
C -1.91 1.79 1.05
B 1.23 -0.38 1.93
C 0.24 0.59 -0.28
O -0.20 0.12 3.78
H -2.28 0.89 4.83
H -0.22 -3.06 -3.60
C -0.98 1.03 1.75
H 2.19 1.19 2.55
C -1.76 1.97 -0.32
H 0.31 -0.41 -2.92
H 2.75 1.57 -0.83
H -2.99 1.51 3.39
H -1.35 -3.68 -2.36
H -0.59 1.49 -2.04
N -2.17 1.21 3.88
C 0.83 -0.98 -2.15
C -1.09 0.74 3.21
H 0.63 -2.10 1.27
C -0.70 1.36 -0.97
H 1.92 -0.71 -0.35
O 1.29 -1.73 1.87
O -0.18 -2.43 -0.52
H 1.82 1.61 -2.33
SMILES: CC(=O)C[C@@H](C)c1cccc(C(N)=O)c1B(O)O